Computed conformers (gas phase, atoms numbered as in the SMILES, hydrogens last, ±0.4 kJ/mol)

O=[N+]([O-])c1cc(S(=O)(=O)N[C@@H]2CC[C@H]3CCC[C@@H]32)n[nH]1

conformer  shape                                                                        ΔE (kJ/mol)
1          O1-N2-C4-C5 180°; C5-C6-S7-O8 106°; C6-S7-N10-C11 63°; S7-N10-C11-C12 -142°  0.00
2          O1-N2-C4-C5 179°; C5-C6-S7-O8 -28°; C6-S7-N10-C11 64°; S7-N10-C11-C12 -138°  0.08
3          O1-N2-C4-C5 1°; C5-C6-S7-O8 -107°; C6-S7-N10-C11 -62°; S7-N10-C11-C12 -89°   0.93

C=Cc1cc(CC)ccc1O

conformer  shape                                                      ΔE (kJ/mol)
1          C1-C2-C3-C4 143°; C4-C5-C6-C7 95°; C9-C10-O11-H23 171°     0.00
2          C1-C2-C3-C4 -142°; C4-C5-C6-C7 -79°; C9-C10-O11-H23 -171°  0.25
3          C1-C2-C3-C4 20°; C4-C5-C6-C7 88°; C9-C10-O11-H23 2°        0.88
4          C1-C2-C3-C4 37°; C4-C5-C6-C7 91°; C9-C10-O11-H23 -168°     2.33
5          C1-C2-C3-C4 -36°; C4-C5-C6-C7 96°; C9-C10-O11-H23 169°     2.41

CN[C@@]12CCO[C@@H]1NCC[C@@H]2C(=O)O

conformer  shape                                                                                                                                                                             ΔE (kJ/mol)
1          C1-N2-C3-C4 -160°; C10-C11-C12-O13 12°; C11-C12-O14-H30 7°; N2 on C3 equatorial; C4 on C3 axial; O6 on C7 equatorial; C12 on C11 equatorial; hydrogen bond O14-H···N2 1.75 Å      0.00
2          C1-N2-C3-C4 -47°; C10-C11-C12-O13 8°; C11-C12-O14-H30 6°; N2 on C3 equatorial; C4 on C3 axial; O6 on C7 equatorial; C12 on C11 equatorial; hydrogen bond O14-H···N2 1.76 Å        2.63
3          C1-N2-C3-C4 -158°; C10-C11-C12-O13 10°; C11-C12-O14-H30 7°; N2 on C3 equatorial; C4 on C3 axial; O6 on C7 equatorial; C12 on C11 equatorial; hydrogen bond O14-H···N2 1.76 Å      13.95
4          C1-N2-C3-C4 65°; C10-C11-C12-O13 -81°; C11-C12-O14-H30 -176°; N2 on C3 equatorial; C4 on C3 axial; O6 on C7 equatorial; C12 on C11 equatorial                                     14.64
5          C1-N2-C3-C4 -166°; C10-C11-C12-O13 -135°; C11-C12-O14-H30 178°; N2 on C3 equatorial; C4 on C3 axial; O6 on C7 equatorial; C12 on C11 equatorial; hydrogen bond N2-H···O13 2.27 Å  18.98

CN[C@@]12CCO[C@@H]1NCC[C@H]2C(=O)O

conformer  shape                                                                                                                                                                      ΔE (kJ/mol)
1          C1-N2-C3-C4 62°; C10-C11-C12-O13 -42°; C11-C12-O14-H30 5°; N2 on C3 equatorial; C4 on C3 axial; O6 on C7 equatorial; C12 on C11 axial; hydrogen bond O14-H···N2 1.65 Å     0.00
2          C1-N2-C3-C4 -47°; C10-C11-C12-O13 11°; C11-C12-O14-H30 -179°; N2 on C3 axial; C4 on C3 equatorial; O6 on C7 axial; C12 on C11 equatorial                                   6.26
3          C1-N2-C3-C4 175°; C10-C11-C12-O13 150°; C11-C12-O14-H30 -178°; N2 on C3 axial; C4 on C3 equatorial; O6 on C7 axial; C12 on C11 equatorial                                  9.56
4          C1-N2-C3-C4 -170°; C10-C11-C12-O13 20°; C11-C12-O14-H30 -177°; N2 on C3 axial; C4 on C3 equatorial; O6 on C7 axial; C12 on C11 equatorial                                  10.08
5          C1-N2-C3-C4 -61°; C10-C11-C12-O13 122°; C11-C12-O14-H30 180°; N2 on C3 axial; C4 on C3 equatorial; O6 on C7 axial; C12 on C11 equatorial; hydrogen bond N2-H···O13 2.12 Å  16.32

C[S@@](=O)CC[C@@H](Cl)c1ccc([N+](=O)[O-])cc1

conformer  shape                                                                                             ΔE (kJ/mol)
1          C1-S2-C4-C5 -59°; S2-C4-C5-C6 -66°; C4-C5-C6-Cl7 180°; C5-C6-C8-C9 108°; C10-C11-N12-O13 1°       0.00
2          C1-S2-C4-C5 -166°; S2-C4-C5-C6 83°; C4-C5-C6-Cl7 67°; C5-C6-C8-C9 -71°; C10-C11-N12-O13 3°        0.32
3          C1-S2-C4-C5 -168°; S2-C4-C5-C6 -61°; C4-C5-C6-Cl7 -178°; C5-C6-C8-C9 113°; C10-C11-N12-O13 -178°  3.58
4          C1-S2-C4-C5 -173°; S2-C4-C5-C6 176°; C4-C5-C6-Cl7 62°; C5-C6-C8-C9 112°; C10-C11-N12-O13 -179°    4.27

C[S@@](=O)CC[C@H](Cl)c1ccc([N+](=O)[O-])cc1

conformer  shape                                                                                            ΔE (kJ/mol)
1          C1-S2-C4-C5 -178°; S2-C4-C5-C6 71°; C4-C5-C6-Cl7 -179°; C5-C6-C8-C9 -108°; C10-C11-N12-O13 -2°   0.00
2          C1-S2-C4-C5 -165°; S2-C4-C5-C6 -61°; C4-C5-C6-Cl7 -61°; C5-C6-C8-C9 79°; C10-C11-N12-O13 -180°   4.40
3          C1-S2-C4-C5 -79°; S2-C4-C5-C6 -82°; C4-C5-C6-Cl7 -70°; C5-C6-C8-C9 -91°; C10-C11-N12-O13 -180°   4.89
4          C1-S2-C4-C5 -171°; S2-C4-C5-C6 176°; C4-C5-C6-Cl7 66°; C5-C6-C8-C9 98°; C10-C11-N12-O13 177°     9.02
5          C1-S2-C4-C5 -175°; S2-C4-C5-C6 174°; C4-C5-C6-Cl7 -177°; C5-C6-C8-C9 -115°; C10-C11-N12-O13 -1°  9.57